Computed vibrations (gas phase, harmonic):

C/C=C/C=C\C=C/CCl, C8H11Cl

Vibrational wavenumbers, cm⁻¹: 26, 36, 95, 102, 183, 206, 215, 232, 288, 386, 464, 507, 514, 677, 703, 775, 811, 840, 931, 936, 962, 979, 997, 1011, 1064, 1077, 1117, 1169, 1210, 1257, 1278, 1288, 1315, 1339, 1402, 1417, 1478, 1488, 1497, 1500, 1621, 1685, 1698, 3032, 3092, 3098, 3120, 3141, 3151, 3162, 3165, 3176, 3184, 3193
Zero-point energy: 4.543 eV
Entropy at 298.15 K (vibrations below 60 cm^-1 counted as 60): 428.3 J/(mol K)
Rotational constants (GHz): 5.742, 0.352, 0.346

C/C=C/C=C\C=C\CCl, C8H11Cl

Vibrational wavenumbers, cm⁻¹: 34, 78, 96, 101, 169, 193, 211, 231, 286, 375, 420, 480, 502, 652, 715, 764, 834, 858, 917, 942, 958, 990, 1013, 1050, 1064, 1106, 1119, 1166, 1206, 1256, 1278, 1303, 1322, 1324, 1354, 1417, 1452, 1488, 1490, 1500, 1630, 1694, 1700, 3032, 3088, 3092, 3120, 3142, 3148, 3149, 3158, 3164, 3167, 3175
Zero-point energy: 4.536 eV
Entropy at 298.15 K (vibrations below 60 cm^-1 counted as 60): 430.4 J/(mol K)
Rotational constants (GHz): 3.662, 0.361, 0.340